Electron affinities of radicals, computed (gas phase, 298.15 K, machine-learned potential, ±0.02 eV)

radical	anion	electron affinity (eV)
[C]#CC1=CC1	[C-]#CC1=CC1	3.293
[C]#CC1=CC1C1CO1	[C-]#CC1=CC1C1CO1	3.557
[C]#CC1=CC1CC(=O)O	[C-]#CC1=CC1CC(=O)O	3.909
C#CC1=CC1[CH]C(=O)O	C#CC1=CC1[CH-]C(=O)O	1.842
C#CC1=CC1CC([O])=O	C#CC1=CC1CC(=O)[O-]	3.464
[C]#CC1C=C1Oc1ccccc1	[C-]#CC1C=C1Oc1ccccc1	3.143
[C]#CC1C=C1S(C)(=O)=O	[C-]#CC1C=C1S(C)(=O)=O	3.535
C#CC1C=C1S([CH2])(=O)=O	C#CC1C=C1S([CH2-])(=O)=O	2.733
[C]#CC1C=C1S(C)=O	[C-]#CC1C=C1S(C)=O	3.344
C#CC1C=C1S([CH2])=O	C#CC1C=C1S([CH2-])=O	2.136